Bond strengths of C=CC(SC#N)c1ccc([N+](=O)[O-])cc1, calculated (gas phase, 298.15 K, ±0.03 eV)

| bond | radicals formed | bond dissociation enthalpy (eV) |
| --- | --- | --- |
| C-C | [CH]=C + N#CS[CH]c1ccc([N+](=O)[O-])cc1 | 3.748 |
| C-S | C=C[CH]c1ccc([N+](=O)[O-])cc1 + N#C[S] | 2.051 |
| C-S | C=CC([S])c1ccc([N+](=O)[O-])cc1 + [C]#N | 4.410 |
| C-C | C=C[CH]SC#N + O=[N+]([O-])c1cc[c]cc1 | 3.757 |
| C-H | [CH]=CC(SC#N)c1ccc([N+](=O)[O-])cc1 + [H] | 4.868 |
| C-H | C=[C]C(SC#N)c1ccc([N+](=O)[O-])cc1 + [H] | 4.669 |
| C-H | C=C[C](SC#N)c1ccc([N+](=O)[O-])cc1 + [H] | 3.417 |
| C-H | C=CC(SC#N)c1[c]cc([N+](=O)[O-])cc1 + [H] | 4.941 |
| C-H | C=CC(SC#N)c1c[c]c([N+](=O)[O-])cc1 + [H] | 5.027 |
| C-N | C=CC(SC#N)c1cc[c]cc1 + O=[N+][O-] | 3.153 |